## Computed enthalpies of homolysis (gas phase, 298.15 K, ±0.5 kcal/mol)

### O=NOCC(O)CCc1ccccc1

bond: radicals formed | enthalpy of homolysis (kcal/mol)
- C-H: O=NOCC(O)CCc1cc[c]cc1 + [H] | 112.9
- C-H: O=NOCC(O)CCc1c[c]ccc1 + [H] | 112.4
- C-H: O=NOCC(O)CCc1[c]cccc1 + [H] | 112.3
- O-H: [O]C(CCc1ccccc1)CON=O + [H] | 107.3
- C-C: [CH2]CC(O)CON=O + [c]1ccccc1 | 103.7
- C-H: O=NOCC(O)[CH]Cc1ccccc1 + [H] | 100.8
- C-H: O=NO[CH]C(O)CCc1ccccc1 + [H] | 97.7
- C-O: O=NOC[CH]CCc1ccccc1 + [OH] | 97.4
- C-H: O=NOC[C](O)CCc1ccccc1 + [H] | 93.6
- C-H: O=NOCC(O)C[CH]c1ccccc1 + [H] | 88.6
- C-C: O=NOC[CH]O + [CH2]Cc1ccccc1 | 88.3
- C-C: [CH2]ON=O + O[CH]CCc1ccccc1 | 85.6
- C-C: [CH2]C(O)CON=O + [CH2]c1ccccc1 | 79.1
- C-O: [O]N=O + [CH2]C(O)CCc1ccccc1 | 61.1
- N-O: [N]=O + [O]CC(O)CCc1ccccc1 | 40.9

### COC(=O)C(CN)CS(C)=O

- N-H: COC(=O)C(C[NH])CS(C)=O + [H] | 102.3
- C-H: [CH2]S(=O)CC(CN)C(=O)OC + [H] | 101.4
- C-H: [CH2]OC(=O)C(CN)CS(C)=O + [H] | 101.1
- C-O: C[O] + CS(=O)CC([C]=O)CN | 100.8
- C-H: COC(=O)C([CH]S(C)=O)CN + [H] | 100.1
- C-H: COC(=O)C([CH]N)CS(C)=O + [H] | 92.3
- C-C: CO[C]=O + CS(=O)C[CH]CN | 90.0
- C-H: COC(=O)[C](CN)CS(C)=O + [H] | 88.9
- C-N: [CH2]C(CS(C)=O)C(=O)OC + [NH2] | 88.1
- C-O: [CH3] + CS(=O)CC(CN)C([O])=O | 85.3
- C-C: COC(=O)[CH]CN + [CH2]S(C)=O | 84.8
- C-C: COC(=O)[CH]CS(C)=O + [CH2]N | 77.0
- C-S: [CH2]C(CN)C(=O)OC + C[S]=O | 55.2
- C-S: COC(=O)C(CN)C[S]=O + [CH3] | 55.0

### COC1CCCCC1C=Cn1cnc(S(C)(=O)=O)n1

- C-H: COC1CCCCC1C=Cn1[c]nc(S(C)(=O)=O)n1 + [H] | 120.1
- C-N: [CH]=CC1CCCCC1OC + CS(=O)(=O)C1=N[N]C=N1 | 112.3
- C-H: COC1CCCCC1C=[C]n1cnc(S(C)(=O)=O)n1 + [H] | 112.2
- C-H: COC1CCCCC1[C]=Cn1cnc(S(C)(=O)=O)n1 + [H] | 110.7
- C-H: [CH2]S(=O)(=O)c1ncn(C=CC2CCCCC2OC)n1 + [H] | 105.3
- C-C: COC1[CH]CCCC1 + [CH]=Cn1cnc(S(C)(=O)=O)n1 | 105.3
- C-H: COC1CCC[CH]C1C=Cn1cnc(S(C)(=O)=O)n1 + [H] | 101.0
- C-H: COC1[CH]CCCC1C=Cn1cnc(S(C)(=O)=O)n1 + [H] | 100.4
- C-H: COC1CC[CH]CC1C=Cn1cnc(S(C)(=O)=O)n1 + [H] | 100.0
- C-H: COC1C[CH]CCC1C=Cn1cnc(S(C)(=O)=O)n1 + [H] | 99.1
- C-H: CO[C]1CCCCC1C=Cn1cnc(S(C)(=O)=O)n1 + [H] | 97.5
- C-H: [CH2]OC1CCCCC1C=Cn1cnc(S(C)(=O)=O)n1 + [H] | 96.3
- C-O: C[O] + CS(=O)(=O)c1ncn(C=CC2[CH]CCCC2)n1 | 87.6
- C-O: [CH3] + CS(=O)(=O)c1ncn(C=CC2CCCCC2[O])n1 | 84.1
- C-S: COC1CCCCC1C=Cn1cn[c]n1 + C[S](=O)=O | 83.3
- C-H: COC1CCCC[C]1C=Cn1cnc(S(C)(=O)=O)n1 + [H] | 82.1
- C-S: COC1CCCCC1C=Cn1cnc([S](=O)=O)n1 + [CH3] | 74.6

### C#CCC(O)CCC

- C-H: [C]#CCC(O)CCC + [H] | 133.1
- C-C: [C]#C + [CH2]C(O)CCC | 127.1
- O-H: C#CCC([O])CCC + [H] | 107.5
- C-H: C#CCC(O)CC[CH2] + [H] | 101.4
- C-H: C#CCC(O)[CH]CC + [H] | 100.5
- C-H: C#CCC(O)C[CH]C + [H] | 98.7
- C-O: C#CC[CH]CCC + [OH] | 98.1
- C-H: C#CC[C](O)CCC + [H] | 94.9
- C-H: C#C[CH]C(O)CCC + [H] | 91.3
- C-C: C#CCC([CH2])O + [CH2]C | 89.9
- C-C: C#CCC(O)C[CH2] + [CH3] | 89.4
- C-C: C#CC[CH]O + [CH2]CC | 87.7
- C-C: C#C[CH2] + CCC[CH]O | 77.4

### C#CCSCN(C)C

- C-H: [C]#CCSCN(C)C + [H] | 133.0
- C-C: [C]#C + [CH2]SCN(C)C | 116.5
- C-H: C#CCSCN([CH2])C + [H] | 92.7
- C-H: C#CCS[CH]N(C)C + [H] | 89.1
- C-H: C#C[CH]SCN(C)C + [H] | 82.4
- C-N: C#CCSC[N]C + [CH3] | 79.5
- C-N: C#CCS[CH2] + C[N]C | 74.6
- C-S: C#CC[S] + [CH2]N(C)C | 68.8
- C-S: C#C[CH2] + CN(C)C[S] | 61.1

### CC(=O)OCC(C)C1CC1

- C-H: CC(=O)OCC(C)C1[CH]C1 + [H] | 108.9
- C-H: CC(=O)OCC(C)[C]1CC1 + [H] | 106.6
- C-H: [CH2]C(COC(C)=O)C1CC1 + [H] | 101.8
- C-O: C[C]=O + CC(C[O])C1CC1 | 99.9
- C-H: [CH2]C(=O)OCC(C)C1CC1 + [H] | 98.7
- C-H: CC(=O)O[CH]C(C)C1CC1 + [H] | 98.6
- C-C: C[CH]COC(C)=O + [CH]1CC1 | 98.3
- C-H: C[C](COC(C)=O)C1CC1 + [H] | 95.7
- C-C: [CH3] + CC(CO[C]=O)C1CC1 | 94.0
- C-O: CC([O])=O + [CH2]C(C)C1CC1 | 89.7
- C-C: [CH2]OC(C)=O + C[CH]C1CC1 | 87.1
- C-C: CC(=O)OC[CH]C1CC1 + [CH3] | 87.1

### COC(=O)c1cc2cccc(N(C)C)c2[nH]1

- C-H: COC(=O)c1[c]c2cccc(N(C)C)c2[nH]1 + [H] | 120.5
- C-C: CO[C]=O + CN(C)c1cccc2c[c][nH]c12 | 116.6
- C-H: COC(=O)c1cc2[c]ccc(N(C)C)c2[nH]1 + [H] | 113.9
- C-H: COC(=O)c1cc2cc[c]c(N(C)C)c2[nH]1 + [H] | 112.7
- C-H: COC(=O)c1cc2c[c]cc(N(C)C)c2[nH]1 + [H] | 112.7
- C-O: C[O] + CN(C)c1cccc2cc([C]=O)[nH]c12 | 100.9
- C-H: [CH2]OC(=O)c1cc2cccc(N(C)C)c2[nH]1 + [H] | 99.1
- C-N: COC(=O)c1cc2ccc[c]c2[nH]1 + C[N]C | 95.7
- C-H: [CH2]N(C)c1cccc2cc(C(=O)OC)[nH]c12 + [H] | 90.9
- N-H: COC(=O)C1=Cc2cccc(N(C)C)c2[N]1 + [H] | 90.5
- C-O: [CH3] + CN(C)c1cccc2cc(C([O])=O)[nH]c12 | 89.4
- C-N: C[N]c1cccc2cc(C(=O)OC)[nH]c12 + [CH3] | 65.3

### CSC1CCCCC1F

- C-F: CSC1[CH]CCCC1 + [F] | 114.6
- C-H: CSC1CCC[CH]C1F + [H] | 100.3
- C-H: CSC1CCCC[C]1F + [H] | 99.4
- C-H: CSC1CC[CH]CC1F + [H] | 99.3
- C-H: CSC1C[CH]CCC1F + [H] | 99.3
- C-H: CSC1[CH]CCCC1F + [H] | 99.0
- C-H: [CH2]SC1CCCCC1F + [H] | 94.0
- C-H: CS[C]1CCCCC1F + [H] | 92.2
- C-S: [CH3] + FC1CCCCC1[S] | 73.6
- C-S: C[S] + FC1[CH]CCCC1 | 73.0